# Conformers of CN(CS(C)(=O)=O)c1ccncc1CNc1cccs1, calculated (isolated molecules, atoms numbered as in the SMILES, hydrogens last, machine-learned potential, ±0.4 kJ/mol)

conformer: shape, relative energy (kJ/mol)
1: C1-N2-C3-S4 82°; N2-C3-S4-C5 -170°; C1-N2-C8-C9 -15°; C12-C13-C14-N15 -89°; C13-C14-N15-C16 -153°; hydrogen bond N15-H···O7 2.10 Å, 0.00
2: C1-N2-C3-S4 -73°; N2-C3-S4-C5 -63°; C1-N2-C8-C9 -19°; C12-C13-C14-N15 -92°; C13-C14-N15-C16 177°, 6.41
3: C1-N2-C3-S4 -83°; N2-C3-S4-C5 -176°; C1-N2-C8-C9 -18°; C12-C13-C14-N15 -105°; C13-C14-N15-C16 85°, 7.67
4: C1-N2-C3-S4 -75°; N2-C3-S4-C5 -66°; C1-N2-C8-C9 -25°; C12-C13-C14-N15 114°; C13-C14-N15-C16 180°, 13.47
5: C1-N2-C3-S4 -160°; N2-C3-S4-C5 -80°; C1-N2-C8-C9 -69°; C12-C13-C14-N15 129°; C13-C14-N15-C16 -60°, 18.16